Bonds broken and formed, computed (gas phase, 298.15 K, bond dissociation enthalpies in kcal/mol, from a machine-learned potential, ±0.6 kcal/mol):

COC(=O)N1CCC(C(=O)O)CC1 + ammonia (N) -> NC(=O)O + COC(=O)N1CCCCC1: ΔH -4.3 kcal/mol
  broken: C-C in COC(=O)N1CCC(C(=O)O)CC1 91.5, N-H in ammonia (N) 107.2
  formed: C-N in NC(=O)O 104.0, C-H in COC(=O)N1CCCCC1 99.0

COC(=O)N1CCC(C(C)=O)CC1 + hydrogen peroxide (OO) -> COC(=O)N1CCC(O)CC1 + acetic acid (CC(=O)O): ΔH -72.8 kcal/mol
  broken: C-C in COC(=O)N1CCC(C(C)=O)CC1 81.8, O-O in hydrogen peroxide (OO) 50.1
  formed: C-O in COC(=O)N1CCC(O)CC1 95.4, C-O in acetic acid (CC(=O)O) 109.3

COC(=O)N1CCC(C(F)(F)F)CC1 + methane (C) -> COC(=O)N1CCC(C)CC1 + fluoroform (FC(F)F): ΔH 9.0 kcal/mol
  broken: C-C in COC(=O)N1CCC(C(F)(F)F)CC1 100.3, C-H in methane (C) 104.7
  formed: C-C in COC(=O)N1CCC(C)CC1 89.4, C-H in fluoroform (FC(F)F) 106.6